Conformers (calculated, gas phase, atoms numbered as in the SMILES, hydrogens last, machine-learned potential, ±0.1 kcal/mol)

**O=C(NC1CCCCC1)c1ccc(S)c(/C=C/n2cnnn2)n1**

| conformer | shape | relative energy (kcal/mol) |
| --- | --- | --- |
| 1 | O1-C2-N3-C4 -2°; C2-N3-C4-C5 -80°; O1-C2-C10-C11 0°; C12-C13-S14-H38 6°; C13-C15-C16-C17 -173°; N3 on C4 equatorial | 0.00 |
| 2 | O1-C2-N3-C4 -3°; C2-N3-C4-C5 153°; O1-C2-C10-C11 -3°; C12-C13-S14-H38 124°; C13-C15-C16-C17 167°; N3 on C4 equatorial | 0.55 |
| 3 | O1-C2-N3-C4 -3°; C2-N3-C4-C5 155°; O1-C2-C10-C11 -5°; C12-C13-S14-H38 -6°; C13-C15-C16-C17 173°; N3 on C4 axial | 0.59 |
| 4 | O1-C2-N3-C4 -2°; C2-N3-C4-C5 -63°; O1-C2-C10-C11 1°; C12-C13-S14-H38 -138°; C13-C15-C16-C17 -164°; N3 on C4 equatorial | 1.83 |
| 5 | O1-C2-N3-C4 0°; C2-N3-C4-C5 81°; O1-C2-C10-C11 0°; C12-C13-S14-H38 7°; C13-C15-C16-C17 -28°; N3 on C4 equatorial | 2.47 |

**O=C(NC1CCCCC1)c1ccc(S)c(/C=C\n2cnnn2)n1**

| conformer | shape | relative energy (kcal/mol) |
| --- | --- | --- |
| 1 | O1-C2-N3-C4 7°; C2-N3-C4-C5 81°; O1-C2-C10-C11 3°; C12-C13-S14-H38 13°; C13-C15-C16-C17 -162°; N3 on C4 equatorial | 0.00 |
| 2 | O1-C2-N3-C4 2°; C2-N3-C4-C5 -162°; O1-C2-C10-C11 0°; C12-C13-S14-H38 -146°; C13-C15-C16-C17 -147°; N3 on C4 axial | 0.51 |
| 3 | O1-C2-N3-C4 -4°; C2-N3-C4-C5 -160°; O1-C2-C10-C11 3°; C12-C13-S14-H38 -18°; C13-C15-C16-C17 148°; N3 on C4 axial | 2.43 |
| 4 | O1-C2-N3-C4 3°; C2-N3-C4-C5 -158°; O1-C2-C10-C11 4°; C12-C13-S14-H38 -156°; C13-C15-C16-C17 57°; N3 on C4 axial | 5.30 |
| 5 | O1-C2-N3-C4 -6°; C2-N3-C4-C5 146°; O1-C2-C10-C11 -3°; C12-C13-S14-H38 -10°; C13-C15-C16-C17 156° | 6.38 |

**O=C(NC1CCCCC1)c1ccc2c(c1)COCCCC2**

| conformer | shape | relative energy (kcal/mol) |
| --- | --- | --- |
| 1 | O1-C2-N3-C4 -1°; C2-N3-C4-C5 -80°; O1-C2-C10-C11 -22°; N3 on C4 equatorial | 0.00 |
| 2 | O1-C2-N3-C4 -5°; C2-N3-C4-C5 -78°; O1-C2-C10-C11 -159°; N3 on C4 equatorial | 0.03 |
| 3 | O1-C2-N3-C4 2°; C2-N3-C4-C5 -82°; O1-C2-C10-C11 158°; N3 on C4 equatorial | 0.32 |
| 4 | O1-C2-N3-C4 -4°; C2-N3-C4-C5 161°; O1-C2-C10-C11 -156° | 1.54 |
| 5 | O1-C2-N3-C4 -4°; C2-N3-C4-C5 -75°; O1-C2-C10-C11 -160° | 1.90 |

**O=C(NC1CCCCC1)c1ccc2ccccc2c1**

| conformer | shape | relative energy (kcal/mol) |
| --- | --- | --- |
| 1 | O1-C2-N3-C4 1°; C2-N3-C4-C5 85°; O1-C2-C10-C11 26°; N3 on C4 equatorial | 0.00 |
| 2 | O1-C2-N3-C4 6°; C2-N3-C4-C5 -160°; O1-C2-C10-C11 157°; N3 on C4 equatorial | 0.04 |
| 3 | O1-C2-N3-C4 0°; C2-N3-C4-C5 -84°; O1-C2-C10-C11 156°; N3 on C4 equatorial | 0.19 |
| 4 | O1-C2-N3-C4 -1°; C2-N3-C4-C5 -158°; O1-C2-C10-C11 27°; N3 on C4 axial | 0.69 |
| 5 | O1-C2-N3-C4 -4°; C2-N3-C4-C5 -73°; O1-C2-C10-C11 -158°; N3 on C4 axial | 0.91 |

**O=C(NC1CCCCC1)c1ccc2ncsc2c1**

| conformer | shape | relative energy (kcal/mol) |
| --- | --- | --- |
| 1 | O1-C2-N3-C4 -2°; C2-N3-C4-C5 -78°; O1-C2-C10-C11 -156°; N3 on C4 equatorial | 0.00 |
| 2 | O1-C2-N3-C4 1°; C2-N3-C4-C5 -82°; O1-C2-C10-C11 156°; N3 on C4 equatorial | 0.14 |
| 3 | O1-C2-N3-C4 5°; C2-N3-C4-C5 -160°; O1-C2-C10-C11 -25°; N3 on C4 equatorial | 0.36 |
| 4 | O1-C2-N3-C4 3°; C2-N3-C4-C5 -79°; O1-C2-C10-C11 157°; N3 on C4 axial | 0.86 |
| 5 | O1-C2-N3-C4 -2°; C2-N3-C4-C5 -76°; O1-C2-C10-C11 -157°; N3 on C4 axial | 0.87 |

**O=C(NC1CCCCC1)c1cccnc1**

| conformer | shape | relative energy (kcal/mol) |
| --- | --- | --- |
| 1 | O1-C2-N3-C4 5°; C2-N3-C4-C5 -160°; O1-C2-C10-C11 -21°; N3 on C4 equatorial | 0.00 |
| 2 | O1-C2-N3-C4 3°; C2-N3-C4-C5 -161°; O1-C2-C10-C11 -20°; N3 on C4 axial | 0.88 |
| 3 | O1-C2-N3-C4 -1°; C2-N3-C4-C5 -155°; O1-C2-C10-C11 -152°; N3 on C4 equatorial | 1.00 |
| 4 | O1-C2-N3-C4 -4°; C2-N3-C4-C5 -78°; O1-C2-C10-C11 -158°; N3 on C4 axial | 1.77 |
| 5 | O1-C2-N3-C4 1°; C2-N3-C4-C5 -63°; O1-C2-C10-C11 -23°; N3 on C4 equatorial | 1.82 |